Dissociation curves, computed (gas phase, molecules kept rigid in the shapes that they have in contact, zero with the same shapes far apart, ±0.004 eV)

N#CCCCBr and methyl formate (COC=O), C···O:

| distance (Å) | interaction energy (eV) |
| --- | --- |
| 2.68 | -0.153 |
| 2.88 | -0.237 |
| 3.08 | -0.256 |
| 3.28 | -0.244 |
| 3.48 | -0.220 |
| 3.78 | -0.179 |
| 4.08 | -0.143 |
| 4.58 | -0.097 |
| 5.08 | -0.067 |
| 6.08 | -0.034 |
| 7.08 | -0.020 |
| 9.08 | -0.008 |

N#CNC(N)=S and phenol (Oc1ccccc1), N···H:

| distance (Å) | interaction energy (eV) |
| --- | --- |
| 1.68 | -0.240 |
| 1.88 | -0.403 |
| 2.08 | -0.441 |
| 2.28 | -0.418 |
| 2.48 | -0.371 |
| 2.78 | -0.291 |
| 3.08 | -0.219 |
| 3.58 | -0.133 |
| 4.08 | -0.081 |
| 5.08 | -0.033 |
| 6.08 | -0.015 |
| 8.08 | -0.005 |

CC=C=CC=O and methyl formate (COC=O), C···O:

| distance (Å) | interaction energy (eV) |
| --- | --- |
| 2.70 | -0.128 |
| 2.90 | -0.185 |
| 3.10 | -0.198 |
| 3.30 | -0.191 |
| 3.50 | -0.176 |
| 3.80 | -0.149 |
| 4.10 | -0.125 |
| 4.60 | -0.093 |
| 5.10 | -0.069 |
| 6.10 | -0.039 |
| 7.10 | -0.024 |
| 9.10 | -0.010 |